Geometry, calculated (isolated molecules, Å, at the energy minimum):

**FC(F)(F)c1cccc(/C=C\S)c1, C9H7F3S**

Rotational constants (GHz): 1.770, 0.314, 0.286

20
FC(F)(F)c1cccc(/C=C\S)c1
H -1.648 -0.072 2.193
C 0.571 0.330 0.793
S -3.081 -2.156 -0.537
C -2.740 -1.311 0.962
F 3.523 2.084 -0.122
C -0.668 -0.044 0.262
C -1.723 -0.465 1.187
H 0.041 0.472 -3.022
H -1.804 -0.207 -1.560
F 2.867 1.426 1.823
C 1.431 0.767 -1.421
C -0.843 0.020 -1.124
C 0.198 0.420 -1.955
H 2.241 1.083 -2.061
H 0.722 0.309 1.864
F 3.795 0.035 0.469
C 2.946 1.071 0.536
H -3.427 -1.523 1.768
H -4.006 -2.966 -0.016
C 1.606 0.725 -0.040

**FC(F)(F)c1cccc(/C=C\c2ccccc2)c1, C15H11F3**

Rotational constants (GHz): 0.590, 0.317, 0.238

29
FC(F)(F)c1cccc(/C=C\c2ccccc2)c1
C -0.333 -3.252 1.968
H 0.822 -3.052 -1.209
F 3.718 2.393 -0.286
C -1.217 -2.180 1.945
H -0.228 -3.842 2.867
H -0.079 3.540 -2.967
H -3.245 -0.451 1.312
H -2.061 2.583 -1.852
C -2.140 0.954 0.265
C -2.303 -0.263 0.809
C 2.829 1.427 -0.031
F 2.844 1.208 1.287
H 2.192 3.021 -2.119
C -0.620 -1.730 -0.340
C 0.045 2.890 -2.113
H -1.798 -1.939 2.826
H 1.096 -4.401 0.850
C 0.410 -3.566 0.836
C 1.458 1.777 -0.531
C 1.319 2.601 -1.643
C -0.935 1.499 -0.384
C 0.348 1.231 0.098
H -2.984 1.633 0.310
H -0.740 -1.148 -1.243
H 0.477 0.603 0.967
F 3.294 0.311 -0.615
C 0.258 -2.806 -0.321
C -1.357 -1.393 0.799
C -1.070 2.350 -1.484

**FC(F)(F)c1cccc(/C=C\c2cccs2)c1, C13H9F3S**

Rotational constants (GHz): 0.792, 0.248, 0.230

26
FC(F)(F)c1cccc(/C=C\c2cccs2)c1
H 3.413 -1.226 -0.670
C -2.701 0.804 -2.346
C 2.675 -0.398 1.163
F 0.763 0.179 4.144
C -2.310 2.105 -2.747
H -0.590 3.407 -2.310
C -1.986 -1.122 -0.919
C 2.545 -1.069 -0.046
C 1.301 -1.534 -0.456
C -1.809 0.203 -1.489
C 0.169 -1.335 0.336
H -0.562 -0.511 2.179
H -1.476 -2.789 0.221
H -2.877 2.732 -3.416
F 1.495 1.877 3.047
C 1.552 -0.208 1.960
H -3.610 0.316 -2.668
H -2.926 -1.588 -1.191
C -1.159 -1.810 -0.118
F 2.878 0.414 3.803
C 1.672 0.562 3.242
C -1.122 2.479 -2.185
S -0.476 1.259 -1.176
H 1.198 -2.044 -1.404
H 3.637 -0.031 1.489
C 0.306 -0.673 1.555

**FC(F)/C=C/c1cccc([C@H]2CO2)c1, C11H10F2O**

Rotational constants (GHz): 1.444, 0.266, 0.237

24
FC(F)/C=C/c1cccc([C@H]2CO2)c1
H 1.060 -2.006 -2.798
C 0.861 1.880 -3.235
H -1.188 1.589 3.926
C 0.134 -2.313 -0.882
O 2.013 1.930 -2.394
H 2.132 0.112 -3.470
H 0.005 -3.376 -1.029
H -0.063 2.188 -2.761
C 0.496 0.408 -0.492
C -0.515 0.316 1.749
H -0.724 -2.340 1.074
C -1.242 -0.213 2.736
F -1.088 -0.044 5.061
C 0.904 -0.176 -1.689
C -1.577 0.572 3.949
H 1.020 2.216 -4.252
C -0.280 -1.726 0.303
H -1.623 -1.226 2.714
H 0.664 1.467 -0.341
C 0.728 -1.542 -1.878
F -2.928 0.639 4.116
C 1.505 0.649 -2.767
C -0.103 -0.353 0.511
H -0.190 1.347 1.850

**FC(F)c1cccc(/C=C/Br)c1, C9H7BrF2**

Rotational constants (GHz): 1.427, 0.234, 0.202

19
FC(F)c1cccc(/C=C/Br)c1
H 1.278 0.505 -0.931
H 2.916 -0.857 1.407
Br -1.200 1.296 -4.647
C 0.893 -0.129 1.070
C -0.044 -0.622 1.977
C 2.319 0.050 1.502
C -1.348 -0.845 1.556
F 2.376 0.438 2.803
H 0.390 1.449 -2.715
C -0.555 0.968 -2.914
H -2.731 -0.749 -0.081
H -2.189 -0.186 -2.331
H -2.081 -1.226 2.251
H 0.247 -0.821 2.998
F 2.928 1.015 0.764
C -1.713 -0.575 0.242
C -1.229 0.223 -2.038
C 0.530 0.138 -0.242
C -0.785 -0.070 -0.670